**Calculated reaction energies (gas phase, 298.15 K, from a machine-learned potential, ±0.9 kcal/mol)**

reaction: ΔH (kcal/mol); ΔG (kcal/mol)
CC(=O)Oc1cccc(NCC(C)(C)C)c1 + methane (C) → neopentane (CC(C)(C)C) + CNc1cccc(OC(C)=O)c1: 3.6; 2.3
CC(=O)Oc1cccc(NCC(C)(C)C)c1 + water (O) → acetic acid (CC(=O)O) + CC(C)(C)CNc1cccc(O)c1: -2.2; -3.8
CC(=O)Oc1cccc(NCC(C)(C)C)c1 + nitric acid (O[N+](=O)[O-]) → CC(=O)Oc1cc(NCC(C)(C)C)ccc1[N+](=O)[O-] + water (O): -29.3; -27.3
CC(=O)Oc1cccc(NCC(C)(C)C)c1 + chlorine (ClCl) → CC(=O)Oc1cccc(NC(Cl)C(C)(C)C)c1 + hydrogen chloride (Cl): -33.9; -33.3
CC(=O)Oc1cccc(NCC(C)(C)C)c1 + nitric acid (O[N+](=O)[O-]) → CC(=O)Oc1cccc(NCC(C)(C)C)c1[N+](=O)[O-] + water (O): -28.7; -26.5
CC(=O)Oc1cccc(NCC(C)(C)C)c1 + chlorine (ClCl) → CC(=O)Oc1cccc(NCC(C)(C)CCl)c1 + hydrogen chloride (Cl): -29.3; -28.4
CC(=O)Oc1cccc(NCC(C)(C)C)c1 + chlorine (ClCl) → CC(=O)Oc1ccc(Cl)c(NCC(C)(C)C)c1 + hydrogen chloride (Cl): -31.0; -30.2
CC(=O)Oc1cccc(NCC(C)(C)C)c1 + chlorine (ClCl) → CC(=O)Oc1cccc(NCC(C)(C)C)c1Cl + hydrogen chloride (Cl): -29.9; -29.3
CC(=O)Oc1cccc(NCC(F)(F)F)c1 + nitric acid (O[N+](=O)[O-]) → CC(=O)Oc1cccc(NCC(F)(F)F)c1[N+](=O)[O-] + water (O): -26.7; -24.4
CC(=O)Oc1cccc(NCC(F)(F)F)c1 + methane (C) → ethane (CC) + O=COc1cccc(NCC(F)(F)F)c1: 10.3; 10.0
CC(=O)Oc1cccc(NCC(F)(F)F)c1 + chlorine (ClCl) → CC(=O)Oc1ccc(Cl)c(NCC(F)(F)F)c1 + hydrogen chloride (Cl): -29.5; -28.9
CC(=O)Oc1cccc(NCC(F)(F)F)c1 + chlorine (ClCl) → O=C(CCl)Oc1cccc(NCC(F)(F)F)c1 + hydrogen chloride (Cl): -22.3; -21.3
CC(=O)Oc1cccc(NCC(F)(F)F)c1 + water (O) → acetic acid (CC(=O)O) + Oc1cccc(NCC(F)(F)F)c1: -2.1; -3.5
CC(=O)Oc1cccc(NCC(F)(F)F)c1 + methane (C) → CCNc1cccc(OC(C)=O)c1 + fluoroform (FC(F)F): 6.7; 4.5
CC(=O)Oc1cccc(NCC(F)(F)F)c1 + nitric acid (O[N+](=O)[O-]) → CC(=O)Oc1cc(NCC(F)(F)F)ccc1[N+](=O)[O-] + water (O): -27.9; -25.7
CC(=O)Oc1cccc(NCC(F)(F)F)c1 + chlorine (ClCl) → CC(=O)Oc1cc(Cl)cc(NCC(F)(F)F)c1 + hydrogen chloride (Cl): -28.5; -27.9